**Geometry of CS[C@H]1CCC=C1c1ccc(N)cc1, C12H15NS, computed (isolated molecules, Å, at the energy minimum)**

Rotational constants (GHz): 1.247, 0.354, 0.319

29
CS[C@H]1CCC=C1c1ccc(N)cc1
C -1.154 -2.525 -1.333
S -1.843 -1.964 0.232
C -0.319 -1.598 1.162
C 0.590 -2.816 1.423
C 1.785 -2.664 0.467
C 1.720 -1.219 0.069
C 0.578 -0.619 0.441
C 0.177 0.765 0.162
C 0.812 1.521 -0.831
C 0.452 2.834 -1.084
C -0.572 3.443 -0.353
N -0.903 4.781 -0.571
C -1.218 2.698 0.633
C -0.852 1.382 0.877
H -1.999 -2.723 -1.987
H -0.583 -3.443 -1.208
H -0.528 -1.755 -1.779
H -0.707 -1.192 2.097
H 0.052 -3.753 1.297
H 0.943 -2.773 2.454
H 1.699 -3.312 -0.410
H 2.730 -2.917 0.950
H 2.518 -0.731 -0.474
H 1.594 1.071 -1.427
H 0.961 3.394 -1.858
H -0.693 5.114 -1.497
H -1.842 5.023 -0.301
H -2.015 3.151 1.209
H -1.385 0.831 1.639